Conformers of CC(=O)[C@@]12CCCS[C@@H]1CSCC2 (computed, isolated molecules, atoms numbered as in the SMILES, hydrogens last, ±0.1 kcal/mol):

| conformer | shape | relative energy (kcal/mol) |
| --- | --- | --- |
| 1 | C1-C2-C4-C5 -161°; C2 on C4 axial; C13 on C4 equatorial; C10 on C9 axial; C2 on C4 equatorial; C5 on C4 axial; S8 on C9 equatorial | 0.00 |
| 2 | C1-C2-C4-C5 35°; C2 on C4 axial; C13 on C4 equatorial; C10 on C9 axial; C2 on C4 equatorial; C5 on C4 axial; S8 on C9 equatorial | 2.27 |
| 3 | C1-C2-C4-C5 -162° | 4.99 |
| 4 | C1-C2-C4-C5 89° | 7.14 |